# Effects of one substituent (calculated, isolated molecules, 298.15 K, ±0.02 eV)

## Bond dissociation enthalpy

substituent: molecule; product; bond dissociation enthalpy (eV)
- aminomethyl: NCC(O)C(=O)OCC1CC1; NCC(O)C(=O)O[CH]C1CC1 + [H]; 4.181
- methoxy: COC(O)C(=O)OCC1CC1; COC(O)C(=O)O[CH]C1CC1 + [H]; 4.186
- formyl: O=CC(O)C(=O)OCC1CC1; O=CC(O)C(=O)O[CH]C1CC1 + [H]; 4.191
- amino: NC(O)C(=O)OCC1CC1; NC(O)C(=O)O[CH]C1CC1 + [H]; 4.191
- methyl: CC(O)C(=O)OCC1CC1; CC(O)C(=O)O[CH]C1CC1 + [H]; 4.198
- tert-butyl: CC(C)(C)C(O)C(=O)OCC1CC1; CC(C)(C)C(O)C(=O)O[CH]C1CC1 + [H]; 4.198
- H: O=C(CO)OCC1CC1; O=C(CO)O[CH]C1CC1 + [H]; 4.202
- fluoro: O=C(OCC1CC1)C(O)F; O=C(O[CH]C1CC1)C(O)F + [H]; 4.203
- methylthio: CSC(O)C(=O)OCC1CC1; CSC(O)C(=O)O[CH]C1CC1 + [H]; 4.205
- benzyl: O=C(OCC1CC1)C(O)Cc1ccccc1; O=C(O[CH]C1CC1)C(O)Cc1ccccc1 + [H]; 4.205
- mercapto: O=C(OCC1CC1)C(O)S; O=C(O[CH]C1CC1)C(O)S + [H]; 4.205
- ethyl: CCC(O)C(=O)OCC1CC1; CCC(O)C(=O)O[CH]C1CC1 + [H]; 4.206
- methoxycarbonyl: COC(=O)C(O)C(=O)OCC1CC1; COC(=O)C(O)C(=O)O[CH]C1CC1 + [H]; 4.210
- trifluoromethyl: O=C(OCC1CC1)C(O)C(F)(F)F; O=C(O[CH]C1CC1)C(O)C(F)(F)F + [H]; 4.212
- acetamido: CC(=O)NC(O)C(=O)OCC1CC1; CC(=O)NC(O)C(=O)O[CH]C1CC1 + [H]; 4.235
- vinyl: C=CC(O)C(=O)OCC1CC1; C=CC(O)C(=O)O[CH]C1CC1 + [H]; 4.237
- carboxy: O=C(O)C(O)C(=O)OCC1CC1; O=C(O)C(O)C(=O)O[CH]C1CC1 + [H]; 4.256
- acetoxy: CC(=O)OC(O)C(=O)OCC1CC1; CC(=O)OC(O)C(=O)O[CH]C1CC1 + [H]; 4.263
- methylsulfonyl: CS(=O)(=O)C(O)C(=O)OCC1CC1; CS(=O)(=O)C(O)C(=O)O[CH]C1CC1 + [H]; 4.267
- hydroxymethyl: O=C(OCC1CC1)C(O)CO; O=C(O[CH]C1CC1)C(O)CO + [H]; 4.320

- methoxy: COCCc1cccc(C(C)=O)c1; COCCc1cc[c]c(C(C)=O)c1 + [H]; 4.855
- acetamido: CC(=O)NCCc1cccc(C(C)=O)c1; CC(=O)NCCc1cc[c]c(C(C)=O)c1 + [H]; 4.858
- hydroxymethyl: CC(=O)c1cccc(CCCO)c1; CC(=O)c1[c]ccc(CCCO)c1 + [H]; 4.858
- tert-butyl: CC(=O)c1cccc(CCC(C)(C)C)c1; CC(=O)c1[c]ccc(CCC(C)(C)C)c1 + [H]; 4.859
- methyl: CCCc1cccc(C(C)=O)c1; CCCc1cc[c]c(C(C)=O)c1 + [H]; 4.860
- dimethylamino: CC(=O)c1cccc(CCN(C)C)c1; CC(=O)c1[c]ccc(CCN(C)C)c1 + [H]; 4.860
- amino: CC(=O)c1cccc(CCN)c1; CC(=O)c1[c]ccc(CCN)c1 + [H]; 4.860
- ethynyl: C#CCCc1cccc(C(C)=O)c1; C#CCCc1cc[c]c(C(C)=O)c1 + [H]; 4.860
- H: CCc1cccc(C(C)=O)c1; CCc1cc[c]c(C(C)=O)c1 + [H]; 4.860
- aminomethyl: CC(=O)c1cccc(CCCN)c1; CC(=O)c1[c]ccc(CCCN)c1 + [H]; 4.861
- formyl: CC(=O)c1cccc(CCC=O)c1; CC(=O)c1[c]ccc(CCC=O)c1 + [H]; 4.861
- mercapto: CC(=O)c1cccc(CCS)c1; CC(=O)c1[c]ccc(CCS)c1 + [H]; 4.862
- hydroxy: CC(=O)c1cccc(CCO)c1; CC(=O)c1[c]ccc(CCO)c1 + [H]; 4.863
- carboxy: CC(=O)c1cccc(CCC(=O)O)c1; CC(=O)c1[c]ccc(CCC(=O)O)c1 + [H]; 4.865
- acetoxy: CC(=O)OCCc1cccc(C(C)=O)c1; CC(=O)OCCc1cc[c]c(C(C)=O)c1 + [H]; 4.865
- carbamoyl: CC(=O)c1cccc(CCC(N)=O)c1; CC(=O)c1[c]ccc(CCC(N)=O)c1 + [H]; 4.865
- nitro: CC(=O)c1cccc(CC[N+](=O)[O-])c1; CC(=O)c1[c]ccc(CC[N+](=O)[O-])c1 + [H]; 4.866
- cyano: CC(=O)c1cccc(CCC#N)c1; CC(=O)c1[c]ccc(CCC#N)c1 + [H]; 4.870
- methylsulfonyl: CC(=O)c1cccc(CCS(C)(=O)=O)c1; CC(=O)c1[c]ccc(CCS(C)(=O)=O)c1 + [H]; 4.871
- methoxycarbonyl: COC(=O)CCc1cccc(C(C)=O)c1; COC(=O)CCc1cc[c]c(C(C)=O)c1 + [H]; 4.897

## Deprotonation enthalpy

substituent: molecule; product; deprotonation enthalpy (eV)
- methylsulfonyl: CC(=O)CS(C)(=O)=O; [CH2-]C(=O)CS(C)(=O)=O; 15.225
- nitro: CC(=O)C[N+](=O)[O-]; [CH2-]C(=O)C[N+](=O)[O-]; 15.235
- azidocarbonyl: CC(=O)CC(=O)N=[N+]=[N-]; [CH2-]C(=O)CC(=O)N=[N+]=[N-]; 15.451
- 4-(trifluoromethyl)phenyl: CC(=O)Cc1ccc(C(F)(F)F)cc1; [CH2-]C(=O)Cc1ccc(C(F)(F)F)cc1; 15.476
- bromo: CC(=O)CBr; [CH2-]C(=O)CBr; 15.498
- difluoromethyl: CC(=O)CC(F)F; [CH2-]C(=O)CC(F)F; 15.513
- trifluoromethyl: CC(=O)CC(F)(F)F; [CH2-]C(=O)CC(F)(F)F; 15.517
- 4-pyridyl: CC(=O)Cc1ccncc1; [CH2-]C(=O)Cc1ccncc1; 15.529
- mercapto: CC(=O)CS; [CH2-]C(=O)CS; 15.531
- chloro: CC(=O)CCl; [CH2-]C(=O)CCl; 15.549
- 4-fluorophenyl: CC(=O)Cc1ccc(F)cc1; [CH2-]C(=O)Cc1ccc(F)cc1; 15.637
- methoxycarbonyl: COC(=O)CC(C)=O; [CH2-]C(=O)CC(=O)OC; 15.677
- fluoromethyl: CC(=O)CCF; [CH2-]C(=O)CCF; 15.681
- 2-thienyl: CC(=O)Cc1cccs1; [CH2-]C(=O)Cc1cccs1; 15.690
- dimethylphosphino: CC(=O)CP(C)C; [CH2-]C(=O)CP(C)C; 15.736
- phenyl: CC(=O)Cc1ccccc1; [CH2-]C(=O)Cc1ccccc1; 15.752
- benzyl: CC(=O)CCc1ccccc1; [CH2-]C(=O)CCc1ccccc1; 15.822
- isopropenyl: C=C(C)CC(C)=O; C=C(C)CC([CH2-])=O; 15.830
- 4-aminophenyl: CC(=O)Cc1ccc(N)cc1; [CH2-]C(=O)Cc1ccc(N)cc1; 15.836
- ethyl: CCCC(C)=O; [CH2-]C(=O)CCC; 15.943